One bond to hydrogen stretched or pressed, calculated positions (Å) and forces (eV/Å, ±0.009). Atoms in the order of the SMILES, hydrogens last

molecule,bond,relaxed length (Å),length (Å),"force on H, away from its neighbour (eV/Å)",energy above the relaxed shape (eV)
C=CC(C=C)N/C=C/c1ccc(N)cc1,C2–H18,1.083,1.192,-2.743,0.165

C=CC(C=C)N/C=C/c1ccc(N)cc1

atom x y z Fx Fy Fz
C1 -4.519 2.261 -1.646 -0.046 -0.097 -0.139
C2 -3.514 1.442 -1.953 -0.199 -1.511 -1.980
C3 -2.232 1.311 -1.168 0.008 -0.088 -0.097
C4 -2.038 2.437 -0.185 -0.020 0.054 -0.007
C5 -1.949 2.296 1.134 -0.009 0.006 0.002
N6 -2.195 -0.020 -0.608 0.026 -0.022 0.025
C7 -1.025 -0.602 -0.156 -0.042 -0.038 0.011
C8 0.215 -0.094 -0.253 0.028 0.029 -0.017
C9 1.430 -0.811 0.140 0.014 0.000 0.016
C10 1.503 -2.206 0.235 -0.037 0.007 -0.015
C11 2.662 -2.845 0.646 0.027 0.009 0.006
C12 3.807 -2.112 0.964 0.023 -0.015 0.006
N13 5.000 -2.762 1.311 -0.037 -0.002 -0.032
C14 3.757 -0.724 0.847 0.029 0.008 0.011
C15 2.590 -0.092 0.444 -0.010 -0.002 -0.011
H16 -4.469 2.923 -0.794 0.022 0.004 0.018
H17 -5.417 2.283 -2.246 0.015 0.005 0.019
H18 -3.605 0.711 -2.890 0.210 1.677 2.161
H19 -1.408 1.361 -1.890 -0.003 -0.001 0.012
H20 -1.965 3.425 -0.627 0.003 -0.015 0.004
H21 -1.996 1.321 1.599 0.001 -0.016 0.006
H22 -1.808 3.152 1.778 0.005 -0.006 -0.009
H23 -3.040 -0.314 -0.148 0.001 0.008 -0.007
H24 -1.177 -1.583 0.277 0.001 0.024 -0.015
H25 0.352 0.921 -0.606 -0.007 -0.010 0.005
H26 0.646 -2.808 -0.038 0.003 0.002 0.002
H27 2.691 -3.926 0.698 -0.002 -0.013 0.002
H28 4.860 -3.662 1.740 -0.002 -0.006 0.007
H29 5.621 -2.197 1.864 0.018 0.015 0.019
H30 4.640 -0.137 1.072 -0.020 -0.009 -0.005
H31 2.574 0.988 0.370 -0.003 0.003 0.001